**Calculated conformers (isolated molecules, atoms numbered as in the SMILES, hydrogens last, ±0.4 kJ/mol)**

O=C(O)CC(=O)N[C@]1(C(F)(F)F)CC[C@@H]1O:

| conformer | shape | energy above the lowest (kJ/mol) |
| --- | --- | --- |
| 1 | O1-C2-O3-H17 -1°; O1-C2-C4-C5 -25°; C2-C4-C5-O6 -160°; C4-C5-N7-C8 175°; C5-N7-C8-C9 -87°; hydrogen bond N7-H···O1 1.92 Å; hydrogen bond O16-H···O6 1.95 Å | 0.0 |
| 2 | O1-C2-O3-H17 -1°; O1-C2-C4-C5 -15°; C2-C4-C5-O6 -172°; C4-C5-N7-C8 -179°; C5-N7-C8-C9 179°; hydrogen bond N7-H···O1 1.90 Å; hydrogen bond O16-H···O6 1.97 Å | 1.2 |
| 3 | O1-C2-O3-H17 -175°; O1-C2-C4-C5 153°; C2-C4-C5-O6 36°; C4-C5-N7-C8 180°; C5-N7-C8-C9 -87°; hydrogen bond O3-H···O6 1.74 Å; hydrogen bond O16-H···O6 2.01 Å | 8.4 |
| 4 | O1-C2-O3-H17 175°; O1-C2-C4-C5 -151°; C2-C4-C5-O6 -40°; C4-C5-N7-C8 178°; C5-N7-C8-C9 179°; hydrogen bond O3-H···O6 1.75 Å; hydrogen bond O16-H···O6 2.05 Å | 9.3 |
| 5 | O1-C2-O3-H17 0°; O1-C2-C4-C5 -22°; C2-C4-C5-O6 -75°; C4-C5-N7-C8 178°; C5-N7-C8-C9 -88°; hydrogen bond O16-H···O6 2.02 Å | 16.1 |

O=C(O)CC(=O)Nc1nnns1:

| conformer | shape | energy above the lowest (kJ/mol) |
| --- | --- | --- |
| 1 | O1-C2-O3-H13 1°; O1-C2-C4-C5 15°; C2-C4-C5-O6 167°; C4-C5-N7-C8 -178°; C5-N7-C8-N9 -180°; hydrogen bond N7-H···O1 1.91 Å | 0.0 |
| 2 | O1-C2-O3-H13 0°; O1-C2-C4-C5 1°; C2-C4-C5-O6 -180°; C4-C5-N7-C8 180°; C5-N7-C8-N9 -180°; hydrogen bond N7-H···O1 1.91 Å | 0.0 |
| 3 | O1-C2-O3-H13 1°; O1-C2-C4-C5 -115°; C2-C4-C5-O6 137°; C4-C5-N7-C8 -178°; C5-N7-C8-N9 180° | 10.3 |
| 4 | O1-C2-O3-H13 -180°; O1-C2-C4-C5 179°; C2-C4-C5-O6 1°; C4-C5-N7-C8 -180°; C5-N7-C8-N9 180°; hydrogen bond O3-H···O6 1.74 Å | 17.5 |